# Electron affinities of radicals (computed, isolated molecules, 298.15 K, from a machine-learned potential, ±2 kJ/mol)

radical                              anion                                 electron affinity (kJ/mol)
[C]#Cc1cscc1N                        [C-]#Cc1cscc1N                        306.1
C#Cc1cscc1[NH]                       C#Cc1cscc1[NH-]                       154.4
CC(C)(C)c1ccc2c(c1)[N]C=C2Cl         CC(C)(C)c1ccc2c(Cl)c[n-]c2c1          250.6
COC[N]S(=O)(=O)c1cccc(Br)c1          COC[N-]S(=O)(=O)c1cccc(Br)c1          345.5
[CH2]S(=O)(=O)COC(=O)C(N)S(C)(=O)=O  [CH2-]S(=O)(=O)COC(=O)C(N)S(C)(=O)=O  286.3
CS(=O)(=O)[CH]OC(=O)C(N)S(C)(=O)=O   CS(=O)(=O)[CH-]OC(=O)C(N)S(C)(=O)=O   252.0
CS(=O)(=O)COC(=O)[C](N)S(C)(=O)=O    CS(=O)(=O)COC(=O)[C-](N)S(C)(=O)=O    250.3
[CH2]S(=O)(=O)C(N)C(=O)OCS(C)(=O)=O  [CH2-]S(=O)(=O)C(N)C(=O)OCS(C)(=O)=O  279.2
[O]c1ccc2cc(Cc3ccccc3)oc2c1          [O-]c1ccc2cc(Cc3ccccc3)oc2c1          211.9